Bond dissociation enthalpy by substituent, calculated (isolated molecules, 298.15 K, ±1.8 kJ/mol)

substituent	molecule	product	bond dissociation enthalpy (kJ/mol)
vinyl	C=CC(Cl)CC	C=C[C](Cl)CC + [H]	350.7
trimethylsilyl	CCC(Cl)[Si](C)(C)C	CC[C](Cl)[Si](C)(C)C + [H]	385.8
mercapto	CCC(S)Cl	CC[C](S)Cl + [H]	386.1
phenoxy	CCC(Cl)Oc1ccccc1	CC[C](Cl)Oc1ccccc1 + [H]	402.1
benzyl	CCC(Cl)Cc1ccccc1	CC[C](Cl)Cc1ccccc1 + [H]	404.6
2-hydroxyethyl	CCC(Cl)CCO	CC[C](Cl)CCO + [H]	404.9
difluoromethyl	CCC(Cl)C(F)F	CC[C](Cl)C(F)F + [H]	406.3
fluoro	CCC(F)Cl	CC[C](F)Cl + [H]	410.8